# Electron affinities of radicals, computed (gas phase, 298.15 K, ±0.6 kcal/mol)

radical: anion; electron affinity (kcal/mol)
- CCC1CC([NH])CCC1NC(C)=O: CCC1CC([NH-])CCC1NC(C)=O; 26.6
- [CH2]C(=O)NC1CCC(N)CC1CC: [CH2-]C(=O)NC1CCC(N)CC1CC; 38.4
- [CH2]C(=O)OC1CCC(C2CC2)C(CC)C1: [CH2-]C(=O)OC1CCC(C2CC2)C(CC)C1; 41.7
- CCC1CC[C](C#N)C(C=O)C1: CCC1CC[C-](C#N)C(C=O)C1; 42.6
- CCC1CC(N(C)C)CC[C]1S(C)(=O)=O: CCC1CC(N(C)C)CC[C-]1S(C)(=O)=O; 43.4
- CCC1CC[C](C(=O)O)CC1CO: CCC1CC[C-](C(=O)O)CC1CO; 45.0
- CCC1CCC(C(N)=O)[C](C(=O)O)C1: CCC1CCC(C(N)=O)[C-](C(=O)O)C1; 45.6
- CCC1CC[C](C(=O)OC)CC1[N+](=O)[O-]: CCC1CC[C-](C(=O)OC)CC1[N+](=O)[O-]; 46.2
- CCC1CCC(Br)C[C]1C=O: CCC1CCC(Br)C[C-]1C=O; 49.0
- CCC1CC[C](C(N)=O)C(C(=O)O)C1: CCC1CC[C-](C(N)=O)C(C(=O)O)C1; 50.4
- CCC1CCC(C(=O)O)CC1C[O]: CCC1CCC(C(=O)O)CC1C[O-]; 51.5
- CCC1CCC(C#N)[C](C=O)C1: CCC1CCC(C#N)[C-](C=O)C1; 52.0
- [CH2]S(=O)(=O)C1CCC(N(C)C)CC1CC: [CH2-]S(=O)(=O)C1CCC(N(C)C)CC1CC; 53.2
- CCC1CC(N)CCC1[N]C(C)=O: CCC1CC(N)CCC1[N-]C(C)=O; 64.4
- CCC1CCC(C([NH])=O)C(C(=O)O)C1: CCC1CCC(C([NH-])=O)C(C(=O)O)C1; 85.9
- CCC1CCC(C([O])=O)CC1CO: CCC1CCC(C(=O)[O-])CC1CO; 89.2
- CCC1CCC(C(N)=O)C(C([O])=O)C1: CCC1CCC(C(N)=O)C(C(=O)[O-])C1; 91.7